Computed deprotonation enthalpies (isolated molecules, 298.15 K, ±0.4 kcal/mol)

NCCC(F)S

ion formed,atom,deprotonation enthalpy (kcal/mol)
NCCC(F)[S-],S,341.7

O=C(O)CC(F)Br

ion formed,atom,deprotonation enthalpy (kcal/mol)
O=C([O-])CC(F)Br,O,333.0

O=C(O)CC(F)Cl

ion formed,atom,deprotonation enthalpy (kcal/mol)
O=C([O-])CC(F)Cl,O,333.9

O=C(O)CC(F)S

ion formed,atom,deprotonation enthalpy (kcal/mol)
O=C(O)CC(F)[S-],S,325.4
O=C(O)[CH-]C(F)S,C,350.7